Effects of one substituent (calculated, isolated molecules, 298.15 K, ±0.5 kcal/mol)

Bond dissociation enthalpy

| substituent | molecule | product | bond dissociation enthalpy (kcal/mol) |
| --- | --- | --- | --- |
| isopropyl | C=CC1CCN(C(C)C)CC1 | C=CC1C[CH]N(C(C)C)CC1 + [H] | 90.6 |
| vinyl | C=CC1CCN(C=C)CC1 | C=CC1C[CH]N(C=C)CC1 + [H] | 91.1 |
| hydroxymethyl | C=CC1CCN(CO)CC1 | C=CC1C[CH]N(CO)CC1 + [H] | 91.5 |
| H | C=CC1CCNCC1 | C=CC1C[CH]NCC1 + [H] | 91.9 |
| ethyl | C=CC1CCN(CC)CC1 | C=CC1C[CH]N(CC)CC1 + [H] | 92.0 |
| methyl | C=CC1CCN(C)CC1 | C=CC1C[CH]N(C)CC1 + [H] | 92.1 |
| cyclopropyl | C=CC1CCN(C2CC2)CC1 | C=CC1C[CH]N(C2CC2)CC1 + [H] | 92.5 |
| benzyl | C=CC1CCN(Cc2ccccc2)CC1 | C=CC1C[CH]N(Cc2ccccc2)CC1 + [H] | 92.6 |
| acetyl | C=CC1CCN(C(C)=O)CC1 | C=CC1C[CH]N(C(C)=O)CC1 + [H] | 92.7 |
| amino | C=CC1CCN(N)CC1 | C=CC1C[CH]N(N)CC1 + [H] | 92.8 |
| nitro | C=CC1CCN([N+](=O)[O-])CC1 | C=CC1C[CH]N([N+](=O)[O-])CC1 + [H] | 92.9 |
| methoxycarbonyl | C=CC1CCN(C(=O)OC)CC1 | C=CC1C[CH]N(C(=O)OC)CC1 + [H] | 93.3 |
| ethynyl | C#CN1CCC(C=C)CC1 | C#CN1[CH]CC(C=C)CC1 + [H] | 93.4 |
| carboxy | C=CC1CCN(C(=O)O)CC1 | C=CC1C[CH]N(C(=O)O)CC1 + [H] | 93.6 |
| formyl | C=CC1CCN(C=O)CC1 | C=CC1C[CH]N(C=O)CC1 + [H] | 93.7 |
| mercapto | C=CC1CCN(S)CC1 | C=CC1C[CH]N(S)CC1 + [H] | 94.2 |
| acetamido | C=CC1CCN(NC(C)=O)CC1 | C=CC1C[CH]N(NC(C)=O)CC1 + [H] | 94.3 |
| acetoxy | C=CC1CCN(OC(C)=O)CC1 | C=CC1C[CH]N(OC(C)=O)CC1 + [H] | 94.8 |
| hydroxy | C=CC1CCN(O)CC1 | C=CC1C[CH]N(O)CC1 + [H] | 95.7 |
| methylsulfonyl | C=CC1CCN(S(C)(=O)=O)CC1 | C=CC1C[CH]N(S(C)(=O)=O)CC1 + [H] | 96.0 |

| substituent | molecule | product | bond dissociation enthalpy (kcal/mol) |
| --- | --- | --- | --- |
| trimethylsilyl | C[Si](C)(C)CN(C=O)CF | C[Si](C)(C)C[N]C=O + [CH2]F | 92.4 |
| H | CN(C=O)CF | C[N]C=O + [CH2]F | 98.9 |
| hydroxy | O=CN(CO)CF | O=C[N]CO + [CH2]F | 99.3 |
| vinyl | C=CCN(C=O)CF | C=CC[N]C=O + [CH2]F | 99.7 |
| 4-methylphenyl | Cc1ccc(CN(C=O)CF)cc1 | Cc1ccc(C[N]C=O)cc1 + [CH2]F | 100.0 |
| phenyl | O=CN(CF)Cc1ccccc1 | O=C[N]Cc1ccccc1 + [CH2]F | 100.1 |

Deprotonation enthalpy

| substituent | molecule | product | deprotonation enthalpy (kcal/mol) |
| --- | --- | --- | --- |
| bromo | CC(=O)NCC(=O)Br | CC(=O)N[CH-]C(=O)Br | 335.8 |
| acetyl | CC(=O)NCC(=O)C(C)=O | CC(=O)N[CH-]C(=O)C(C)=O | 339.0 |
| cyanomethyl | CC(=O)NCC(=O)CC#N | CC(=O)N[CH-]C(=O)CC#N | 339.8 |
| dihydroxyboryl | CC(=O)NCC(=O)B(O)O | CC(=O)N[CH-]C(=O)B(O)O | 341.3 |
| acetoxy | CC(=O)NCC(=O)OC(C)=O | CC(=O)N[CH-]C(=O)OC(C)=O | 342.9 |
| 4-chlorophenyl | CC(=O)NCC(=O)c1ccc(Cl)cc1 | CC(=O)N[CH-]C(=O)c1ccc(Cl)cc1 | 343.2 |
| chloromethyl | CC(=O)NCC(=O)CCl | CC(=O)N[CH-]C(=O)CCl | 344.0 |
| hydroxymethyl | CC(=O)NCC(=O)CO | CC(=O)N[CH-]C(=O)CO | 344.9 |
| fluoro | CC(=O)NCC(=O)F | CC(=O)N[CH-]C(=O)F | 347.3 |
| aminomethyl | CC(=O)NCC(=O)CN | CC(=O)N[CH-]C(=O)CN | 349.0 |
| H | CC(=O)NCC=O | CC(=O)N[CH-]C=O | 350.7 |
| phenoxy | CC(=O)NCC(=O)Oc1ccccc1 | CC(=O)N[CH-]C(=O)Oc1ccccc1 | 351.5 |
| ethyl | CCC(=O)CNC(C)=O | CCC(=O)[CH-]NC(C)=O | 353.0 |
| methyl | CC(=O)CNC(C)=O | CC(=O)[CH-]NC(C)=O | 353.4 |
| hydroxy | CC(=O)NCC(=O)O | CC(=O)N[CH-]C(=O)O | 357.3 |
| dimethylamino | CC(=O)NCC(=O)N(C)C | CC(=O)N[CH-]C(=O)N(C)C | 363.0 |